Electron affinities of radicals (calculated, gas phase, 298.15 K, ±3 kJ/mol)

| radical | anion | electron affinity (kJ/mol) |
| --- | --- | --- |
| [NH]c1ccc(N)c(C#CC(O)c2ccccn2)c1 | [NH-]c1ccc(N)c(C#CC(O)c2ccccn2)c1 | 140 |
| [NH]c1ccc(N)cc1C#CC(O)c1ccccn1 | [NH-]c1ccc(N)cc1C#CC(O)c1ccccn1 | 173 |
| Nc1ccc(N)c(C#CC([O])c2ccccn2)c1 | Nc1ccc(N)c(C#CC([O-])c2ccccn2)c1 | 271 |